## Bonds broken and formed, computed (isolated molecules, 298.15 K, bond dissociation enthalpies in kcal/mol, machine-learned potential, ±0.5 kcal/mol)

CN(C)CC=CCC(F)(F)F + [H][H] → FC(F)F + CC=CCN(C)C
Broken: C-C in CN(C)CC=CCC(F)(F)F 86.8, H-H in [H][H] 104.1
Formed: C-H in FC(F)F 106.6, C-H in CC=CCN(C)C 87.3
ΔH = 190.9 - 193.9 = -3.0 kcal/mol

OCc1ccc(CO)nc1 + Cl → OCc1ccc(CO)c(Cl)n1 + [H][H]
Broken: C-H in OCc1ccc(CO)nc1 108.3, Cl-H in Cl 103.0
Formed: C-Cl in OCc1ccc(CO)c(Cl)n1 94.2, H-H in [H][H] 104.1
ΔH = 211.3 - 198.3 = 13.0 kcal/mol

COC(=O)c1cc2cccc(C(C)(C)C)c2[nH]1 + Cl → COC(=O)c1cc2c(Cl)ccc(C(C)(C)C)c2[nH]1 + [H][H]
Broken: C-H in COC(=O)c1cc2cccc(C(C)(C)C)c2[nH]1 113.5, Cl-H in Cl 103.0
Formed: C-Cl in COC(=O)c1cc2c(Cl)ccc(C(C)(C)C)c2[nH]1 98.5, H-H in [H][H] 104.1
ΔH = 216.5 - 202.6 = 13.9 kcal/mol